## Calculated reaction energies (gas phase, 298.15 K, ±0.4 to 1.3 kcal/mol)

{"reaction": "N=C(O)CBr + C → CCBr + N=CO", "type": "exchange of groups with methane", "delta_h_kcal_per_mol": 5.3, "gibbs_energy_of_reaction_kcal_per_mol": 3.5}
{"reaction": "N=C(O)CBr + Cl → N=C(O)CCl + Br", "type": "exchange of bromine for chlorine", "delta_h_kcal_per_mol": 1.9, "gibbs_energy_of_reaction_kcal_per_mol": 1.9}
{"reaction": "N=C(O)CBr + C → CBr + CC(=N)O", "type": "exchange of groups with methane", "delta_h_kcal_per_mol": 0.9, "gibbs_energy_of_reaction_kcal_per_mol": -0.5}
{"reaction": "N=C(O)CBr + ClCl → N=C(O)C(Cl)Br + Cl", "type": "chlorination of a saturated carbon", "delta_h_kcal_per_mol": -23.0, "gibbs_energy_of_reaction_kcal_per_mol": -22.4}
{"reaction": "N=C(O)CBr + N → N=C(O)CN + Br", "type": "exchange of bromine for amino", "delta_h_kcal_per_mol": 2.1, "gibbs_energy_of_reaction_kcal_per_mol": 2.8}
{"reaction": "N=C(O)CBr + [H][H] → NC(O)CBr", "type": "hydrogenation of the C=N bond", "delta_h_kcal_per_mol": -16.1, "gibbs_energy_of_reaction_kcal_per_mol": -7.2}
{"reaction": "CSCCC(CF)OC(C)=O + OO → CC(=O)OC(CF)CCS(C)=O + O", "type": "oxidation of the sulfur atom with hydrogen peroxide", "delta_h_kcal_per_mol": -52.5, "gibbs_energy_of_reaction_kcal_per_mol": -50.8}
{"reaction": "CSCCC(CF)OC(C)=O + C → CCF + CSCCCOC(C)=O", "type": "exchange of groups with methane", "delta_h_kcal_per_mol": 4.3, "gibbs_energy_of_reaction_kcal_per_mol": 2.1}
{"reaction": "CSCCC(CF)OC(C)=O + ClCl → CC(=O)OC(CF)CCSCCl + Cl", "type": "chlorination of a saturated carbon", "delta_h_kcal_per_mol": -28.7, "gibbs_energy_of_reaction_kcal_per_mol": -27.4}
{"reaction": "CSCCC(CF)OC(C)=O + C → CC(=O)OC(C)CF + CCSC", "type": "exchange of groups with methane", "delta_h_kcal_per_mol": 3.0, "gibbs_energy_of_reaction_kcal_per_mol": 0.1}
{"reaction": "CSCCC(CF)OC(C)=O + ClCl → CSCC(Cl)C(CF)OC(C)=O + Cl", "type": "chlorination of a saturated carbon", "delta_h_kcal_per_mol": -27.3, "gibbs_energy_of_reaction_kcal_per_mol": -26.9}
{"reaction": "CSCCC(CF)OC(C)=O + O → CC(=O)O + CSCCC(O)CF", "type": "hydrolysis of the C(=O)-O bond", "delta_h_kcal_per_mol": 1.9, "gibbs_energy_of_reaction_kcal_per_mol": 0.5}
{"reaction": "COC1CCCc2c(C=Nc3ccc(N)cc3C(N)=O)ncnc21 + C → C=Nc1ccc(N)cc1C(N)=O + COC1CCCc2c(C)ncnc21", "type": "exchange of groups with methane", "delta_h_kcal_per_mol": 7.2, "gibbs_energy_of_reaction_kcal_per_mol": 3.5}
{"reaction": "COC1CCCc2c(C=Nc3ccc(N)cc3C(N)=O)ncnc21 + C → COC1CCCc2c(C=Nc3ccc(N)cc3C)ncnc21 + NC=O", "type": "exchange of groups with methane", "delta_h_kcal_per_mol": 8.9, "gibbs_energy_of_reaction_kcal_per_mol": 5.7}
{"reaction": "COC1CCCc2c(C=Nc3ccc(N)cc3C(N)=O)ncnc21 + ClCl → COC1CCC(Cl)c2c(C=Nc3ccc(N)cc3C(N)=O)ncnc21 + Cl", "type": "chlorination of a saturated carbon", "delta_h_kcal_per_mol": -27.5, "gibbs_energy_of_reaction_kcal_per_mol": -26.5}
{"reaction": "COC1CCCc2c(C=Nc3ccc(N)cc3C(N)=O)ncnc21 + ClCl → NC(=O)c1cc(N)ccc1N=Cc1ncnc2c1CCCC2OCCl + Cl", "type": "chlorination of a saturated carbon", "delta_h_kcal_per_mol": -31.3, "gibbs_energy_of_reaction_kcal_per_mol": -30.3}
{"reaction": "COC1CCCc2c(C=Nc3ccc(N)cc3C(N)=O)ncnc21 + O → COC1CCCc2c(C=Nc3ccc(N)cc3C(=O)O)ncnc21 + N", "type": "hydrolysis of the C(=O)-N bond", "delta_h_kcal_per_mol": 4.9, "gibbs_energy_of_reaction_kcal_per_mol": 4.8}
{"reaction": "COC1CCCc2c(C=Nc3ccc(N)cc3C(N)=O)ncnc21 + O[N+](=O)[O-] → COC1CCCc2c(C=Nc3cc([N+](=O)[O-])c(N)cc3C(N)=O)ncnc21 + O", "type": "nitration of the aromatic ring with nitric acid", "delta_h_kcal_per_mol": -29.3, "gibbs_energy_of_reaction_kcal_per_mol": -27.7}
{"reaction": "COC1CCCc2c(C=Nc3ccc(N)cc3C(N)=O)ncnc21 + ClCl → COC1CCCc2c(C=Nc3cc(Cl)c(N)cc3C(N)=O)ncnc21 + Cl", "type": "chlorination of the aromatic ring", "delta_h_kcal_per_mol": -29.2, "gibbs_energy_of_reaction_kcal_per_mol": -28.6}
{"reaction": "COC1CCCc2c(C=Nc3ccc(N)cc3C(N)=O)ncnc21 + ClCl → COC1CCCc2c(C=Nc3ccc(N)cc3C(N)=O)nc(Cl)nc21 + Cl", "type": "chlorination of the aromatic ring", "delta_h_kcal_per_mol": -28.9, "gibbs_energy_of_reaction_kcal_per_mol": -28.4}
{"reaction": "C=CCCS(=O)(=O)O + Cl → CC(Cl)CCS(=O)(=O)O", "type": "addition of hydrogen chloride to the C=C bond", "delta_h_kcal_per_mol": -16.9, "gibbs_energy_of_reaction_kcal_per_mol": -6.5}
{"reaction": "C=CCCS(=O)(=O)O + Br → CC(Br)CCS(=O)(=O)O", "type": "addition of hydrogen bromide to the C=C bond", "delta_h_kcal_per_mol": -18.8, "gibbs_energy_of_reaction_kcal_per_mol": -8.2}
{"reaction": "C=CCCS(=O)(=O)O + Cl → O=S(=O)(O)CCCCCl", "type": "addition of hydrogen chloride to the C=C bond", "delta_h_kcal_per_mol": -14.1, "gibbs_energy_of_reaction_kcal_per_mol": -3.7}
{"reaction": "C=CCCS(=O)(=O)O + [H][H] → CCCCS(=O)(=O)O", "type": "hydrogenation of the C=C bond", "delta_h_kcal_per_mol": -29.2, "gibbs_energy_of_reaction_kcal_per_mol": -21.6}
{"reaction": "C=CCCS(=O)(=O)O + ClCl → C=CCC(Cl)S(=O)(=O)O + Cl", "type": "chlorination of a saturated carbon", "delta_h_kcal_per_mol": -24.1, "gibbs_energy_of_reaction_kcal_per_mol": -23.3}
{"reaction": "C=CCCS(=O)(=O)O + O → CC(O)CCS(=O)(=O)O", "type": "addition of water to the C=C bond", "delta_h_kcal_per_mol": -16.5, "gibbs_energy_of_reaction_kcal_per_mol": -4.1}
{"reaction": "C=CCCS(=O)(=O)O + O → O=S(=O)(O)CCCCO", "type": "addition of water to the C=C bond", "delta_h_kcal_per_mol": -9.3, "gibbs_energy_of_reaction_kcal_per_mol": 2.5}
{"reaction": "C=CCCS(=O)(=O)O + C → C=CC + CCS(=O)(=O)O", "type": "exchange of groups with methane", "delta_h_kcal_per_mol": 3.3, "gibbs_energy_of_reaction_kcal_per_mol": 0.4}
{"reaction": "c1cc(OC2CCCCC2)c2ccnnc2c1 + O[N+](=O)[O-] → O=[N+]([O-])c1cc2c(OC3CCCCC3)cccc2nn1 + O", "type": "nitration of the aromatic ring with nitric acid", "delta_h_kcal_per_mol": -26.7, "gibbs_energy_of_reaction_kcal_per_mol": -25.3}
{"reaction": "c1cc(OC2CCCCC2)c2ccnnc2c1 + ClCl → ClC1(Oc2cccc3nnccc23)CCCCC1 + Cl", "type": "chlorination of a saturated carbon", "delta_h_kcal_per_mol": -31.8, "gibbs_energy_of_reaction_kcal_per_mol": -30.5}
{"reaction": "c1cc(OC2CCCCC2)c2ccnnc2c1 + ClCl → ClC1CCCC(Oc2cccc3nnccc23)C1 + Cl", "type": "chlorination of a saturated carbon", "delta_h_kcal_per_mol": -31.0, "gibbs_energy_of_reaction_kcal_per_mol": -30.1}
{"reaction": "c1cc(OC2CCCCC2)c2ccnnc2c1 + ClCl → Clc1ccc(OC2CCCCC2)c2ccnnc12 + Cl", "type": "chlorination of the aromatic ring", "delta_h_kcal_per_mol": -26.2, "gibbs_energy_of_reaction_kcal_per_mol": -25.6}
{"reaction": "c1cc(OC2CCCCC2)c2ccnnc2c1 + O[N+](=O)[O-] → O=[N+]([O-])c1cnnc2cccc(OC3CCCCC3)c12 + O", "type": "nitration of the aromatic ring with nitric acid", "delta_h_kcal_per_mol": -22.8, "gibbs_energy_of_reaction_kcal_per_mol": -21.1}
{"reaction": "c1cc(OC2CCCCC2)c2ccnnc2c1 + ClCl → Clc1cc2c(OC3CCCCC3)cccc2nn1 + Cl", "type": "chlorination of the aromatic ring", "delta_h_kcal_per_mol": -29.0, "gibbs_energy_of_reaction_kcal_per_mol": -28.4}
{"reaction": "C#CCOc1cccc(C(C)(C)C)c1 + [H][H] → C=CCOc1cccc(C(C)(C)C)c1", "type": "hydrogenation of the C#C bond to C=C", "delta_h_kcal_per_mol": -42.7, "gibbs_energy_of_reaction_kcal_per_mol": -33.6}
{"reaction": "C#CCOc1cccc(C(C)(C)C)c1 + O[N+](=O)[O-] → C#CCOc1cc([N+](=O)[O-])cc(C(C)(C)C)c1 + O", "type": "nitration of the aromatic ring with nitric acid", "delta_h_kcal_per_mol": -31.4, "gibbs_energy_of_reaction_kcal_per_mol": -29.9}
{"reaction": "C#CCOc1cccc(C(C)(C)C)c1 + ClCl → C#CCOc1cccc(C(C)(C)C)c1Cl + Cl", "type": "chlorination of the aromatic ring", "delta_h_kcal_per_mol": -22.7, "gibbs_energy_of_reaction_kcal_per_mol": -21.9}
{"reaction": "C#CCOc1cccc(C(C)(C)C)c1 + ClCl → C#CC(Cl)Oc1cccc(C(C)(C)C)c1 + Cl", "type": "chlorination of a saturated carbon", "delta_h_kcal_per_mol": -27.7, "gibbs_energy_of_reaction_kcal_per_mol": -26.9}
{"reaction": "C#CCOc1cccc(C(C)(C)C)c1 + ClCl → C#CCOc1ccc(Cl)c(C(C)(C)C)c1 + Cl", "type": "chlorination of the aromatic ring", "delta_h_kcal_per_mol": -25.7, "gibbs_energy_of_reaction_kcal_per_mol": -24.8}
{"reaction": "C#CCOc1cccc(C(C)(C)C)c1 + ClCl → C#CCOc1cccc(C(C)(C)CCl)c1 + Cl", "type": "chlorination of a saturated carbon", "delta_h_kcal_per_mol": -28.8, "gibbs_energy_of_reaction_kcal_per_mol": -28.1}
{"reaction": "C#CCOc1cccc(C(C)(C)C)c1 + O[N+](=O)[O-] → C#CCOc1cc(C(C)(C)C)ccc1[N+](=O)[O-] + O", "type": "nitration of the aromatic ring with nitric acid", "delta_h_kcal_per_mol": -25.3, "gibbs_energy_of_reaction_kcal_per_mol": -23.9}
{"reaction": "C#CCOc1cccc(C(C)(C)C)c1 + C → C#CCOc1cccc(C)c1 + CC(C)C", "type": "exchange of groups with methane", "delta_h_kcal_per_mol": 3.4, "gibbs_energy_of_reaction_kcal_per_mol": 0.4}
{"reaction": "N#CC1(CC(Cl)OCO)CCCN1 + ClCl → N#CC1(CC(Cl)(Cl)OCO)CCCN1 + Cl", "type": "chlorination of a saturated carbon", "delta_h_kcal_per_mol": -22.7, "gibbs_energy_of_reaction_kcal_per_mol": -22.0}
{"reaction": "N#CC1(CC(Cl)OCO)CCCN1 → N#CC1(CC(Cl)OC=O)CCCN1 + [H][H]", "type": "loss of hydrogen from the alcohol", "delta_h_kcal_per_mol": 8.6, "gibbs_energy_of_reaction_kcal_per_mol": -0.2}
{"reaction": "N#CC1(CC(Cl)OCO)CCCN1 + ClCl → N#CC1(CC(Cl)OCO)CC(Cl)CN1 + Cl", "type": "chlorination of a saturated carbon", "delta_h_kcal_per_mol": -26.8, "gibbs_energy_of_reaction_kcal_per_mol": -26.2}
{"reaction": "N#CC1(CC(Cl)OCO)CCCN1 + C → C#N + CC1(CC(Cl)OCO)CCCN1", "type": "exchange of groups with methane", "delta_h_kcal_per_mol": 11.0, "gibbs_energy_of_reaction_kcal_per_mol": 10.4}
{"reaction": "N#CC1(CC(Cl)OCO)CCCN1 + O → NC(=O)C1(CC(Cl)OCO)CCCN1", "type": "addition of water to the C≡N bond", "delta_h_kcal_per_mol": -18.0, "gibbs_energy_of_reaction_kcal_per_mol": -6.3}
{"reaction": "N#CC1(CC(Cl)OCO)CCCN1 → N#CC1(C=COCO)CCCN1 + Cl", "type": "loss of hydrogen chloride", "delta_h_kcal_per_mol": 17.5, "gibbs_energy_of_reaction_kcal_per_mol": 6.5}
{"reaction": "N#CC1(CC(Cl)OCO)CCCN1 + C → CC(Cl)OCO + CC1(C#N)CCCN1", "type": "exchange of groups with methane", "delta_h_kcal_per_mol": 3.1, "gibbs_energy_of_reaction_kcal_per_mol": -0.3}
{"reaction": "N#CC1(CC(Cl)OCO)CCCN1 + O → N#CC1(CC(O)OCO)CCCN1 + Cl", "type": "exchange of chlorine for hydroxyl", "delta_h_kcal_per_mol": 2.2, "gibbs_energy_of_reaction_kcal_per_mol": 2.8}
{"reaction": "N#CCC(O)C(=O)Cc1ccc(Cl)cc1 → N#CCC(=O)C(=O)Cc1ccc(Cl)cc1 + [H][H]", "type": "loss of hydrogen from the alcohol", "delta_h_kcal_per_mol": 22.4, "gibbs_energy_of_reaction_kcal_per_mol": 12.9}
{"reaction": "N#CCC(O)C(=O)Cc1ccc(Cl)cc1 + C → CC(=O)C(O)CC#N + Cc1ccc(Cl)cc1", "type": "exchange of groups with methane", "delta_h_kcal_per_mol": 2.4, "gibbs_energy_of_reaction_kcal_per_mol": -1.4}
{"reaction": "N#CCC(O)C(=O)Cc1ccc(Cl)cc1 + CN → CN=C(Cc1ccc(Cl)cc1)C(O)CC#N + O", "type": "imine formation with methylamine", "delta_h_kcal_per_mol": -2.6, "gibbs_energy_of_reaction_kcal_per_mol": -1.4}
{"reaction": "N#CCC(O)C(=O)Cc1ccc(Cl)cc1 + ClCl → N#CCC(O)(Cl)C(=O)Cc1ccc(Cl)cc1 + Cl", "type": "chlorination of a saturated carbon", "delta_h_kcal_per_mol": -30.8, "gibbs_energy_of_reaction_kcal_per_mol": -29.5}
{"reaction": "N#CCC(O)C(=O)Cc1ccc(Cl)cc1 + ClCl → N#CCC(O)C(=O)C(Cl)c1ccc(Cl)cc1 + Cl", "type": "chlorination of a saturated carbon", "delta_h_kcal_per_mol": -24.2, "gibbs_energy_of_reaction_kcal_per_mol": -23.7}
{"reaction": "N#CCC(O)C(=O)Cc1ccc(Cl)cc1 + NO → N#CCC(O)C(Cc1ccc(Cl)cc1)=NO + O", "type": "oxime formation", "delta_h_kcal_per_mol": -9.7, "gibbs_energy_of_reaction_kcal_per_mol": -8.0}
{"reaction": "N#CCC(O)C(=O)Cc1ccc(Cl)cc1 + O → NC(=O)CC(O)C(=O)Cc1ccc(Cl)cc1", "type": "addition of water to the C≡N bond", "delta_h_kcal_per_mol": -20.4, "gibbs_energy_of_reaction_kcal_per_mol": -8.6}
{"reaction": "N#CCC(O)C(=O)Cc1ccc(Cl)cc1 + O → N#CCC(O)C(O)(O)Cc1ccc(Cl)cc1", "type": "hydration of the carbonyl group", "delta_h_kcal_per_mol": -6.7, "gibbs_energy_of_reaction_kcal_per_mol": 5.1}
{"reaction": "CSC=CCC(F)F + BrBr → CSC(Br)C(Br)CC(F)F", "type": "addition of bromine to the C=C bond", "delta_h_kcal_per_mol": -25.0, "gibbs_energy_of_reaction_kcal_per_mol": -13.0}
{"reaction": "CSC=CCC(F)F + C=CC=C → CSC1CC=CCC1CC(F)F", "type": "Diels-Alder reaction with 1,3-butadiene", "delta_h_kcal_per_mol": -37.1, "gibbs_energy_of_reaction_kcal_per_mol": -21.7}
{"reaction": "CSC=CCC(F)F + Cl → CSC(Cl)CCC(F)F", "type": "addition of hydrogen chloride to the C=C bond", "delta_h_kcal_per_mol": -13.4, "gibbs_energy_of_reaction_kcal_per_mol": -2.2}
{"reaction": "CSC=CCC(F)F + Br → CSC(Br)CCC(F)F", "type": "addition of hydrogen bromide to the C=C bond", "delta_h_kcal_per_mol": -15.2, "gibbs_energy_of_reaction_kcal_per_mol": -4.1}
{"reaction": "CSC=CCC(F)F + Cl → CSCC(Cl)CC(F)F", "type": "addition of hydrogen chloride to the C=C bond", "delta_h_kcal_per_mol": -14.3, "gibbs_energy_of_reaction_kcal_per_mol": -3.2}
{"reaction": "CSC=CCC(F)F + Br → CSCC(Br)CC(F)F", "type": "addition of hydrogen bromide to the C=C bond", "delta_h_kcal_per_mol": -14.8, "gibbs_energy_of_reaction_kcal_per_mol": -3.5}
{"reaction": "CSC=CCC(F)F + ClCl → FC(F)CC=CSCCl + Cl", "type": "chlorination of a saturated carbon", "delta_h_kcal_per_mol": -26.0, "gibbs_energy_of_reaction_kcal_per_mol": -25.4}
{"reaction": "CSC=CCC(F)F + O → CSC(O)CCC(F)F", "type": "addition of water to the C=C bond", "delta_h_kcal_per_mol": -10.5, "gibbs_energy_of_reaction_kcal_per_mol": 1.3}
{"reaction": "CC(C)C1CCC(C(N)=O)CC1 + ClCl → CC(C)(Cl)C1CCC(C(N)=O)CC1 + Cl", "type": "chlorination of a saturated carbon", "delta_h_kcal_per_mol": -33.6, "gibbs_energy_of_reaction_kcal_per_mol": -32.1}
{"reaction": "CC(C)C1CCC(C(N)=O)CC1 + C → CC1CCC(C(C)C)CC1 + NC=O", "type": "exchange of groups with methane", "delta_h_kcal_per_mol": 7.9, "gibbs_energy_of_reaction_kcal_per_mol": 6.4}
{"reaction": "CC(C)C1CCC(C(N)=O)CC1 + O → CC(C)C1CCC(C(=O)O)CC1 + N", "type": "hydrolysis of the C(=O)-N bond", "delta_h_kcal_per_mol": 0.5, "gibbs_energy_of_reaction_kcal_per_mol": 1.4}
{"reaction": "CC(C)C1CCC(C(N)=O)CC1 + ClCl → CC(CCl)C1CCC(C(N)=O)CC1 + Cl", "type": "chlorination of a saturated carbon", "delta_h_kcal_per_mol": -28.6, "gibbs_energy_of_reaction_kcal_per_mol": -27.8}
{"reaction": "CC(CC1CC1)CC1CC1 + [H][H] → CCCCC(C)CC1CC1", "type": "opening of the three-membered ring with hydrogen", "delta_h_kcal_per_mol": -35.3, "gibbs_energy_of_reaction_kcal_per_mol": -27.4}
{"reaction": "CC(CC1CC1)CC1CC1 + [H][H] → CC(C)CC(C)CC1CC1", "type": "opening of the three-membered ring with hydrogen", "delta_h_kcal_per_mol": -37.4, "gibbs_energy_of_reaction_kcal_per_mol": -29.2}
{"reaction": "CC(CC1CC1)CC1CC1 + ClCl → ClCC(CC1CC1)CC1CC1 + Cl", "type": "chlorination of a saturated carbon", "delta_h_kcal_per_mol": -29.3, "gibbs_energy_of_reaction_kcal_per_mol": -28.6}
{"reaction": "CC(CC1CC1)CC1CC1 + C → CCC1CC1 + CCCC1CC1", "type": "exchange of groups with methane", "delta_h_kcal_per_mol": 3.8, "gibbs_energy_of_reaction_kcal_per_mol": 1.3}
{"reaction": "CC(CC1CC1)CC1CC1 + ClCl → CC(Cl)(CC1CC1)CC1CC1 + Cl", "type": "chlorination of a saturated carbon", "delta_h_kcal_per_mol": -33.9, "gibbs_energy_of_reaction_kcal_per_mol": -32.7}